Calculated reaction thermochemistry (gas phase, 298.15 K, machine-learned potential, ±0.03 eV)

reaction	type	reaction enthalpy (eV)
O=C=CC=CC1CCC1 + ClCl -> O=C=CC=CC1CC(Cl)C1 + Cl	chlorination of a saturated carbon	-1.398
O=C=CC=CC1CCC1 + O -> O=C=CCC(O)C1CCC1	addition of water to the C=C bond	-0.335